# Calculated proton affinities (isolated molecules, 298.15 K, from a machine-learned potential, ±1.8 kJ/mol)

## O=[N+]([O-])PCCCl

ion formed,atom,proton affinity (kJ/mol)
O=[N+]([O-])[PH2+]CCCl,P,760.8

## O=[N+]([O-])PCCc1ccccc1

ion formed,atom,proton affinity (kJ/mol)
O=[N+]([O-])[PH2+]CCc1ccccc1,P,798.7

## OB(O)CPS

ion formed,atom,proton affinity (kJ/mol)
OB(O)C[PH2+]S,P,886.1
OB(O)CP[SH2+],S,802.7
OB([OH2+])CPS,O,795.5

## OCCCP

ion formed,atom,proton affinity (kJ/mol)
OCCC[PH3+],P,904.1
[OH2+]CCCP,O,829.1